Ladder of single atoms of S, S17, calculated

Start (Å):
S (0.02, -0.07, -0.02); S (0.04, 2.01, -0.03); S (0.00, 4.16, 0.02); S (0.10, 6.41, -0.07); S (-0.09, 8.45, 0.01); S (-0.07, 10.57, 0.02); S (0.00, 12.69, -0.08); S (4.49, 0.15, 0.06); S (4.48, 2.21, -0.03); S (4.47, 4.20, -0.08); S (4.40, 6.27, -0.00); S (4.45, 8.41, 0.08); S (4.44, 10.50, 0.09); S (4.42, 12.66, 0.05); S (2.22, 2.32, -0.06); S (2.34, 6.71, 0.01); S (2.23, 10.71, -0.07)

Relaxed: 2 S5, S4 and S3
Energy released: 321 kcal/mol, ±2%

Relaxed positions (Å):
S 1.48 0.11 1.06
S 0.90 1.66 -0.10
S 0.84 5.41 1.44
S 0.62 6.01 -0.35
S -0.70 7.66 -0.60
S 0.78 11.43 -1.07
S -1.07 10.97 -0.88
S 3.52 -0.18 0.38
S 3.67 1.29 -1.00
S 5.61 4.70 0.15
S 4.29 6.02 -0.27
S 4.83 7.86 -0.20
S 2.91 10.81 0.80
S 4.71 11.47 0.66
S 2.63 2.79 -0.02
S 1.36 7.98 -0.74
S 1.52 12.36 0.64

Heated to 2200 K, 1.5 ps at each temperature: S5, 2 S3 and 3 S2

Snake of single atoms of Al and O, Al6O6

Start (Å):
O 0.00 0.03 -0.04
Al 0.90 1.40 -0.02
O 2.11 2.08 -0.03
Al 3.41 1.23 -0.04
O 4.28 -0.29 0.13
Al 5.24 -1.65 -0.01
O 6.64 -2.07 -0.01
Al 7.74 -0.98 -0.05
O 8.54 0.48 0.01
Al 9.56 1.81 -0.02
O 10.97 2.07 -0.10
Al 12.09 0.68 -0.05

Relaxed: Al6O6
Energy released: 770 kJ/mol, ±2%

Spring of single atoms of Cl and Na, Na12Cl12

Start (Å):
Na (3.21, 2.35, 0.67); Cl (1.04, 3.91, 1.13); Na (-1.37, 3.84, 1.54); Cl (-3.46, 2.12, 2.17); Na (-4.09, -0.40, 2.67); Cl (-3.10, -2.74, 3.41); Na (-0.88, -4.09, 3.82); Cl (1.83, -3.55, 4.36); Na (3.57, -1.78, 4.91); Cl (4.03, 0.66, 5.50); Na (2.61, 3.01, 6.13); Cl (0.49, 4.05, 6.52); Na (-2.19, 3.48, 7.04); Cl (-3.88, 1.69, 7.67); Na (-4.02, -1.07, 8.31); Cl (-2.44, -3.20, 8.87); Na (-0.19, -4.12, 9.44); Cl (2.34, -3.31, 9.75); Na (3.73, -1.13, 10.49); Cl (3.77, 1.28, 11.02); Na (2.33, 3.40, 11.65); Cl (-0.21, 4.01, 12.18); Na (-2.61, 3.11, 12.66); Cl (-4.01, 0.88, 13.25)

Relaxed: Na12Cl12
Energy released: 9.5 eV, ±2%

Wheel of single atoms of O, O27

Start (Å):
O 3.93 -0.07 -0.00
O 3.53 1.37 -0.10
O 2.89 2.33 0.03
O 1.95 3.34 -0.02
O 0.66 3.71 -0.08
O -0.76 3.80 0.05
O -1.96 3.43 0.04
O -2.81 2.41 -0.09
O -3.48 1.35 0.01
O -3.84 0.05 -0.02
O -3.53 -1.26 0.02
O -2.80 -2.48 -0.10
O -1.95 -3.37 -0.03
O -0.65 -3.66 -0.01
O 0.68 -3.73 0.02
O 1.99 -3.32 -0.03
O 2.81 -2.33 -0.03
O 3.55 -1.26 0.06
O -2.63 -0.07 0.06
O -1.35 0.01 0.00
O -0.05 -0.03 -0.09
O 1.28 0.01 0.09
O 2.60 0.05 -0.04
O -0.08 -2.59 0.06
O 0.06 -1.27 0.07
O -0.02 1.23 0.06
O -0.08 2.51 -0.00

Relaxed: 3 O3 and 9 O2
Energy released: 98.6 eV, ±2%